Calculated proton affinities (gas phase, 298.15 K, machine-learned potential, ±0.019 eV)

CC(=O)NC1CN1:

| ion formed | atom | proton affinity (eV) |
| --- | --- | --- |
| CC(=O)NC1C[NH2+]1 | N | 9.665 |
| CC(=[OH+])NC1CN1 | O | 9.622 |

CC(=O)OC1CN1:

| ion formed | atom | proton affinity (eV) |
| --- | --- | --- |
| CC(=O)OC1C[NH2+]1 | N | 9.384 |
| CC(=O)[OH+]C1CN1 | O | 7.888 |

CC(C)C1CN1:

| ion formed | atom | proton affinity (eV) |
| --- | --- | --- |
| CC(C)C1C[NH2+]1 | N | 9.658 |

CC1CN1:

| ion formed | atom | proton affinity (eV) |
| --- | --- | --- |
| CC1C[NH2+]1 | N | 9.571 |

COc1ccc(C2CN2)cc1:

| ion formed | atom | proton affinity (eV) |
| --- | --- | --- |
| COc1ccc(C2C[NH2+]2)cc1 | N | 9.753 |
| C[OH+]c1ccc(C2CN2)cc1 | O | 8.283 |

CP(C)C1CN1:

| ion formed | atom | proton affinity (eV) |
| --- | --- | --- |
| C[PH+](C)C1CN1 | P | 9.888 |
| CP(C)C1C[NH2+]1 | N | 9.637 |